Geometry, computed (isolated molecules, Å, at the energy minimum)

C=C[C@H](OC/C=C/C1CC1)C(C)C, C12H20O:

Rotational constants (GHz): 1.620, 0.276, 0.244

33
C12H20O
C 1.216 0.756 -3.541
C 0.907 1.403 -2.420
C 1.314 0.962 -1.046
O 0.157 0.680 -0.266
C -0.472 -0.540 -0.626
C -1.741 -0.663 0.143
C -1.996 -1.666 0.985
C -3.249 -1.832 1.737
C -3.195 -2.430 3.121
C -3.769 -3.226 1.991
C 2.108 2.027 -0.295
C 3.348 2.438 -1.081
C 2.492 1.530 1.092
H 0.892 1.112 -4.509
H 1.810 -0.149 -3.518
H 0.304 2.305 -2.457
H 1.930 0.053 -1.127
H -0.675 -0.547 -1.703
H 0.192 -1.383 -0.403
H -2.480 0.114 -0.016
H -1.238 -2.429 1.140
H -3.993 -1.065 1.573
H -2.222 -2.711 3.495
H -3.872 -2.034 3.863
H -4.837 -3.375 1.963
H -3.183 -4.045 1.602
H 1.448 2.894 -0.188
H 3.988 1.572 -1.263
H 3.928 3.167 -0.516
H 3.096 2.874 -2.045
H 3.158 0.667 1.012
H 3.021 2.307 1.643
H 1.615 1.233 1.661

C=C[C@H](OC/C=C\C1CC1)OC(F)(F)F, C10H13F3O2:

Rotational constants (GHz): 0.765, 0.414, 0.324

28
C10H13F3O2
C 3.273 1.364 1.755
C 2.394 0.527 2.294
C 1.221 0.005 1.539
O 0.086 0.234 2.279
C -1.136 0.062 1.545
C -1.344 1.184 0.580
C -1.639 1.069 -0.720
C -1.829 -0.168 -1.492
C -1.383 -0.182 -2.934
C -2.843 -0.158 -2.613
O 1.352 -1.447 1.400
C 1.747 -1.890 0.206
F 0.854 -1.623 -0.763
F 1.895 -3.203 0.269
F 2.904 -1.356 -0.199
H 4.114 1.735 2.320
H 3.174 1.697 0.730
H 2.479 0.180 3.315
H 1.153 0.434 0.536
H -1.136 -0.913 1.058
H -1.908 0.060 2.311
H -1.247 2.176 1.005
H -1.770 1.985 -1.288
H -1.724 -1.102 -0.961
H -0.953 -1.098 -3.307
H -0.935 0.724 -3.317
H -3.416 -1.058 -2.771
H -3.382 0.763 -2.778